Proton affinities (calculated, gas phase, 298.15 K, from a machine-learned potential, ±0.5 kcal/mol)

C=CC(C=O)C=CC1CCC1

ion formed: atom; proton affinity (kcal/mol)
C=CC(C=[OH+])C=CC1CCC1: O; 199.0

O=C=C(CO)CCC(=O)O

O=C=C(CO)CCC(O)=[OH+]: O; 209.1
O=C=C(C[OH2+])CCC(=O)O: O; 208.5

CCC1CC(Cl)CCN1

CCC1CC(Cl)CC[NH2+]1: N; 226.9

FC(F)(F)COCBr

FC(F)(F)C[OH+]CBr: O; 169.8

CC(O)C(O)OC(F)(F)F

CC([OH2+])C(O)OC(F)(F)F: O; 187.2
CC(O)C([OH2+])OC(F)(F)F: O; 183.7